Conformers of O=C(Cc1cccs1)/N=C\Br (calculated, isolated molecules, atoms numbered as in the SMILES, hydrogens last, ±0.4 kJ/mol):

conformer: shape, relative energy (kJ/mol)
1: O1-C2-C3-C4 -115°; C2-C3-C4-C5 -90°; O1-C2-N9-C10 79°, 0.0
2: O1-C2-C3-C4 121°; C2-C3-C4-C5 -79°; O1-C2-N9-C10 93°, 5.7
3: O1-C2-C3-C4 -118°; C2-C3-C4-C5 76°; O1-C2-N9-C10 -91°, 5.8